# Electron affinities of radicals, calculated (isolated molecules, 298.15 K, ±0.5 kcal/mol)

| radical | anion | electron affinity (kcal/mol) |
| --- | --- | --- |
| CCC(C)C[NH] | CCC(C)C[NH-] | 17.5 |
| N#C[CH]CCC(N)=O | N#C[CH-]CCC(N)=O | 43.1 |
| N#CCC[CH]C(N)=O | N#CCC[CH-]C(N)=O | 45.8 |
| N#CCCCC([NH])=O | N#CCCCC([NH-])=O | 75.6 |
| COC(=O)C=CC[NH] | COC(=O)C=CC[NH-] | 31.9 |